Computed electron affinities of radicals (gas phase, 298.15 K, machine-learned potential, ±0.5 kcal/mol)

radical                              anion                                 electron affinity (kcal/mol)
[CH2]C(=O)CC(=O)c1cccc(-c2ccccc2)c1  [CH2-]C(=O)CC(=O)c1cccc(-c2ccccc2)c1  56.4
CC(=O)[CH]CC(O)C(O)O                 CC(=O)[CH-]CC(O)C(O)O                 58.8
[CH2]C(=O)CCC(O)C(O)O                [CH2-]C(=O)CCC(O)C(O)O                59.3
CC(=O)CCC([O])C(O)O                  CC(=O)CCC([O-])C(O)O                  68.3
CC(=O)[CH]C(=O)c1cccc(-c2ccccc2)c1   CC(=O)[CH-]C(=O)c1cccc(-c2ccccc2)c1   69.9
CC(=O)CCC(O)C([O])O                  CC(=O)CCC(O)C([O-])O                  70.1